Enthalpies of homolysis of CCc1cnn[nH]1, computed (isolated molecules, 298.15 K, machine-learned potential, ±0.4 kcal/mol):

bond	radicals formed	enthalpy of homolysis (kcal/mol)
C-C	[CH3] + [CH2]c1cnn[nH]1	78.1
C-C	[CH2]C + [c]1cnn[nH]1	111.7
C-H	[CH2]Cc1cnn[nH]1 + [H]	101.5
C-H	C[CH]c1cnn[nH]1 + [H]	87.8
C-H	CCc1[c]nn[nH]1 + [H]	119.7
N-H	CCC1=CN=N[N]1 + [H]	104.3